## Conformers of C=C/C=C(\C(=O)OC(F)(F)F)[Si](C)(C)C, computed (isolated molecules, atoms numbered as in the SMILES, hydrogens last, machine-learned potential, ±0.4 kJ/mol)

conformer	shape	ΔE (kJ/mol)
1	C1-C2-C3-C4 -179°; C3-C4-C5-O6 -23°; C4-C5-O7-C8 177°; C5-O7-C8-F9 -179°; C3-C4-Si12-C13 10°	0.0
2	C1-C2-C3-C4 -179°; C3-C4-C5-O6 149°; C4-C5-O7-C8 -178°; C5-O7-C8-F9 -180°; C3-C4-Si12-C13 -105°	4.2
3	C1-C2-C3-C4 179°; C3-C4-C5-O6 -114°; C4-C5-O7-C8 178°; C5-O7-C8-F9 62°; C3-C4-Si12-C13 -67°	12.2
4	C1-C2-C3-C4 -39°; C3-C4-C5-O6 122°; C4-C5-O7-C8 179°; C5-O7-C8-F9 -178°; C3-C4-Si12-C13 16°	17.4